Conformers (calculated, gas phase, atoms numbered as in the SMILES, hydrogens last, ±0.1 kcal/mol)

CC(=O)[C@H](O)c1nsnc1C(F)F

conformer	shape	relative energy (kcal/mol)
1	C1-C2-C4-O5 170°; C2-C4-O5-H18 10°; C2-C4-C6-N7 -96°; N9-C10-C11-F12 5°; hydrogen bond O5-H···O3 1.96 Å	0.00
2	C1-C2-C4-O5 178°; C2-C4-O5-H18 -3°; C2-C4-C6-N7 57°; N9-C10-C11-F12 -118°; hydrogen bond O5-H···O3 1.98 Å	0.86
3	C1-C2-C4-O5 172°; C2-C4-O5-H18 3°; C2-C4-C6-N7 -101°; N9-C10-C11-F12 138°; hydrogen bond O5-H···O3 1.99 Å	0.94
4	C1-C2-C4-O5 -166°; C2-C4-O5-H18 -12°; C2-C4-C6-N7 -5°; N9-C10-C11-F12 -127°; hydrogen bond O5-H···O3 1.97 Å	1.38

C#C[C@H]1C[C@H](Oc2ccc3onnc3c2NC(C)=O)CCC[C@H]1Cl

conformer	shape	relative energy (kcal/mol)
1	C4-C5-O6-C7 167°; C5-O6-C7-C8 -71°; C14-C15-N16-C17 58°; C15-N16-C17-C18 177°	0.00
2	C4-C5-O6-C7 68°; C5-O6-C7-C8 62°; C14-C15-N16-C17 -48°; C15-N16-C17-C18 -177°	0.55
3	C4-C5-O6-C7 176°; C5-O6-C7-C8 107°; C14-C15-N16-C17 -47°; C15-N16-C17-C18 -7°	1.68
4	C4-C5-O6-C7 159°; C5-O6-C7-C8 101°; C14-C15-N16-C17 -56°; C15-N16-C17-C18 -178°	2.67
5	C4-C5-O6-C7 57°; C5-O6-C7-C8 -122°; C14-C15-N16-C17 -119°; C15-N16-C17-C18 -4°	3.00

C#C[C@H]1C[C@H](Oc2ccc3onnc3c2NC(C)=O)CCC[C@@H]1Cl

conformer	shape	relative energy (kcal/mol)
1	C4-C5-O6-C7 169°; C5-O6-C7-C8 -71°; C14-C15-N16-C17 57°; C15-N16-C17-C18 177°	0.00
2	C4-C5-O6-C7 51°; C5-O6-C7-C8 66°; C14-C15-N16-C17 -59°; C15-N16-C17-C18 10°	1.65
3	C4-C5-O6-C7 154°; C5-O6-C7-C8 104°; C14-C15-N16-C17 -56°; C15-N16-C17-C18 -179°	1.75
4	C4-C5-O6-C7 100°; C5-O6-C7-C8 -27°; C14-C15-N16-C17 121°; C15-N16-C17-C18 -173°	2.37
5	C4-C5-O6-C7 74°; C5-O6-C7-C8 -117°; C14-C15-N16-C17 -128°; C15-N16-C17-C18 14°	2.83

C#C[C@H]1C[C@@H](Oc2ccc3onnc3c2NC(C)=O)CCC[C@H]1Cl

conformer	shape	relative energy (kcal/mol)
1	C4-C5-O6-C7 -68°; C5-O6-C7-C8 -71°; C14-C15-N16-C17 56°; C15-N16-C17-C18 172°	0.00
2	C4-C5-O6-C7 -156°; C5-O6-C7-C8 -106°; C14-C15-N16-C17 61°; C15-N16-C17-C18 -14°	0.82
3	C4-C5-O6-C7 -168°; C5-O6-C7-C8 74°; C14-C15-N16-C17 -57°; C15-N16-C17-C18 -171°	1.01
4	C4-C5-O6-C7 -82°; C5-O6-C7-C8 75°; C14-C15-N16-C17 -121°; C15-N16-C17-C18 176°	1.41
5	C4-C5-O6-C7 -156°; C5-O6-C7-C8 -114°; C14-C15-N16-C17 -122°; C15-N16-C17-C18 171°	2.17